Calculated proton affinities of OCCCOCOCC1CCC1 (gas phase, 298.15 K, ±0.5 kcal/mol):

{"ion_formed": "OCCCOC[OH+]CC1CCC1", "atom": "O", "proton_affinity_kcal_per_mol": 214.1}
{"ion_formed": "OCCC[OH+]COCC1CCC1", "atom": "O", "proton_affinity_kcal_per_mol": 211.3}